# Proton affinities of O=CN(CO)Cc1ccco1 (calculated, gas phase, 298.15 K, ±2 kJ/mol)

ion formed	atom	proton affinity (kJ/mol)
OCN(C=[OH+])Cc1ccco1	O	884.8